Computed bond strengths (isolated molecules, 298.15 K, ±0.5 kcal/mol):

C#Cc1cc(Br)on1

bond: radicals formed | bond dissociation enthalpy (kcal/mol)
- C-C: [C]#C + Brc1c[c]no1 | 141.2
- C-H: [C]#Cc1cc(Br)on1 + hydrogen atom, [H] | 134.3
- C-H: C#Cc1[c]c(Br)on1 + hydrogen atom, [H] | 123.1
- C-Br: C#Cc1c[c]on1 + bromine atom, [Br] | 84.2

C#Cc1cc(C(C)(C)C)on1

- C-C: [C]#C + CC(C)(C)c1c[c]no1 | 141.6
- C-H: [C]#Cc1cc(C(C)(C)C)on1 + hydrogen atom, [H] | 133.0
- C-H: C#Cc1[c]c(C(C)(C)C)on1 + hydrogen atom, [H] | 121.8
- C-C: C#Cc1c[c]on1 + tert-butyl radical, C[C](C)C | 109.8
- C-H: C#Cc1cc(C([CH2])(C)C)on1 + hydrogen atom, [H] | 103.0
- C-C: C#Cc1cc([C](C)C)on1 + methyl radical, [CH3] | 75.2